## Computed bond dissociation enthalpies (gas phase, 298.15 K, ±0.5 kcal/mol)

### COCOc1ncsn1

bond	radicals formed	bond dissociation enthalpy (kcal/mol)
C-O	[CH2]OC + [O]c1ncsn1	73.8
C-O	[CH3] (methyl radical) + [O]COc1ncsn1	82.9
C-O	C[O] (methoxy radical) + [CH2]Oc1ncsn1	89.1
C-H	CO[CH]Oc1ncsn1 + [H] (hydrogen atom)	97.7
C-H	[CH2]OCOc1ncsn1 + [H] (hydrogen atom)	98.2
C-O	COC[O] + [c]1ncsn1	105.2
C-H	COCOc1n[c]sn1 + [H] (hydrogen atom)	112.9

### COCOc1nnns1

bond	radicals formed	bond dissociation enthalpy (kcal/mol)
C-O	[CH2]OC + [O]c1nnns1	73.1
C-O	[CH3] (methyl radical) + [O]COc1nnns1	83.7
C-O	C[O] (methoxy radical) + [CH2]Oc1nnns1	90.5
C-H	[CH2]OCOc1nnns1 + [H] (hydrogen atom)	98.5
C-H	CO[CH]Oc1nnns1 + [H] (hydrogen atom)	98.9
C-O	COC[O] + [c]1nnns1	104.1